**Reaction enthalpies from bond strengths, computed (isolated molecules, 298.15 K, bond dissociation enthalpies in kJ/mol, ±2 kJ/mol)**

OCCCC1CO1 + OO -> OC1CO1 + OCCCO
Broken: C-C in OCCCC1CO1 411.8, O-O in OO 209.5
Formed: C-O in OC1CO1 441.5, C-O in OCCCO 401.1
ΔH = 621.3 - 842.6 = -221.3 kJ/mol